**Computed conformers of C=C(C)CCC (gas phase, atoms numbered as in the SMILES, hydrogens last, machine-learned potential, ±0.1 kcal/mol)**

conformer	shape	ΔE (kcal/mol)
1	C1-C2-C4-C5 117°; C2-C4-C5-C6 -61°	0.00
2	C1-C2-C4-C5 1°; C2-C4-C5-C6 179°	0.05
3	C1-C2-C4-C5 -112°; C2-C4-C5-C6 179°	0.17
4	C1-C2-C4-C5 11°; C2-C4-C5-C6 72°	0.88
5	C1-C2-C4-C5 80°; C2-C4-C5-C6 60°	1.49